Conformers of CC[C@H](O)/C=C\CO, calculated (gas phase, atoms numbered as in the SMILES, hydrogens last, machine-learned potential, ±0.4 kJ/mol):

conformer: shape | relative energy (kJ/mol)
1: C1-C2-C3-O4 -61°; C2-C3-O4-H15 177°; C2-C3-C5-C6 -162°; C5-C6-C7-O8 -67°; C6-C7-O8-H20 -61°; hydrogen bond O4-H···O8 2.02 Å | 0.0
2: C1-C2-C3-O4 -62°; C2-C3-O4-H15 178°; C2-C3-C5-C6 -154°; C5-C6-C7-O8 -61°; C6-C7-O8-H20 179°; hydrogen bond O4-H···O8 2.08 Å | 1.2
3: C1-C2-C3-O4 -173°; C2-C3-O4-H15 -175°; C2-C3-C5-C6 -116°; C5-C6-C7-O8 107°; C6-C7-O8-H20 -55° | 2.3
4: C1-C2-C3-O4 62°; C2-C3-O4-H15 -168°; C2-C3-C5-C6 115°; C5-C6-C7-O8 70°; C6-C7-O8-H20 177°; hydrogen bond O4-H···O8 1.94 Å | 3.3
5: C1-C2-C3-O4 57°; C2-C3-O4-H15 178°; C2-C3-C5-C6 -164°; C5-C6-C7-O8 -68°; C6-C7-O8-H20 -59°; hydrogen bond O4-H···O8 1.98 Å | 3.5